**Computed enthalpies of homolysis (isolated molecules, 298.15 K, ±2 kJ/mol)**

N#CCCSCC1CO1

bond: radicals formed | enthalpy of homolysis (kJ/mol)
C-C: [C]#N + [CH2]CSCC1CO1 | 499
C-H: N#CCCSCC1[CH]O1 + hydrogen atom, [H] | 437
C-H: N#CCCSC[C]1CO1 + hydrogen atom, [H] | 436
C-H: N#CC[CH]SCC1CO1 + hydrogen atom, [H] | 396
C-H: N#CCCS[CH]C1CO1 + hydrogen atom, [H] | 389
C-H: N#C[CH]CSCC1CO1 + hydrogen atom, [H] | 382
C-C: [CH2]SCCC#N + [CH]1CO1 | 375
C-C: [CH2]C#N + [CH2]SCC1CO1 | 319
C-S: [CH2]CC#N + [S]CC1CO1 | 315
C-S: N#CCC[S] + [CH2]C1CO1 | 305

C#CC1CC(F)OC1=O

C-H: [C]#CC1CC(F)OC1=O + hydrogen atom, [H] | 561
C-F: C#CC1C[CH]OC1=O + fluorine atom, [F] | 492
C-C: [C]#C + O=C1[CH]CC(F)O1 | 489
C-H: C#CC1[CH]C(F)OC1=O + hydrogen atom, [H] | 430
C-H: C#CC1C[C](F)OC1=O + hydrogen atom, [H] | 428
C-H: C#C[C]1CC(F)OC1=O + hydrogen atom, [H] | 351

COC(CC(C)C)OC

C-H: [CH2]C(C)CC(OC)OC + hydrogen atom, [H] | 426
C-H: COC([CH]C(C)C)OC + hydrogen atom, [H] | 418
C-H: COC(C[C](C)C)OC + hydrogen atom, [H] | 406
C-H: [CH2]OC(CC(C)C)OC + hydrogen atom, [H] | 405
C-H: CO[C](CC(C)C)OC + hydrogen atom, [H] | 402
C-C: [CH2]C(OC)OC + isopropyl radical, C[CH]C | 371
C-C: CO[CH]OC + [CH2]C(C)C | 371
C-O: methoxy radical, C[O] + CO[CH]CC(C)C | 371
C-C: C[CH]CC(OC)OC + methyl radical, [CH3] | 368
C-O: methyl radical, [CH3] + COC([O])CC(C)C | 344

FC(F)CC(=S)S

C-F: fluorine atom, [F] + F[CH]CC(=S)S | 505
C-H: F[C](F)CC(=S)S + hydrogen atom, [H] | 429
C-H: FC(F)[CH]C(=S)S + hydrogen atom, [H] | 373
C-C: [CH2]C(F)F + S=[C]S | 339
C-C: F[CH]F + [CH2]C(=S)S | 334
S-H: FC(F)CC([S])=S + hydrogen atom, [H] | 330
C-S: FC(F)C[C]=S + sulfanyl radical, [SH] | 310

CNC(=O)CF

N-H: C[N]C(=O)CF + hydrogen atom, [H] | 465
C-F: [CH2]C(=O)NC + fluorine atom, [F] | 456
C-N: C[NH] + O=[C]CF | 420
C-N: methyl radical, [CH3] + [NH]C(=O)CF | 415
C-H: CNC(=O)[CH]F + hydrogen atom, [H] | 400
C-H: [CH2]NC(=O)CF + hydrogen atom, [H] | 393
C-C: CN[C]=O + [CH2]F | 374

N#CCC(=S)OCF

C-F: [CH2]OC(=S)CC#N + fluorine atom, [F] | 475
C-C: [C]#N + [CH2]C(=S)OCF | 437
C-H: N#CCC(=S)O[CH]F + hydrogen atom, [H] | 425
C-O: N#CC[C]=S + [O]CF | 374
C-H: N#C[CH]C(=S)OCF + hydrogen atom, [H] | 352
C-C: [CH2]C#N + FCO[C]=S | 333
C-O: N#CCC([O])=S + [CH2]F | 283

COC(=O)CCC(=O)O

O-H: COC(=O)CCC([O])=O + hydrogen atom, [H] | 462
C-O: COC(=O)CC[C]=O + hydroxyl radical, [OH] | 461
C-O: methoxy radical, C[O] + O=[C]CCC(=O)O | 424
C-H: [CH2]OC(=O)CCC(=O)O + hydrogen atom, [H] | 417
C-H: COC(=O)[CH]CC(=O)O + hydrogen atom, [H] | 402
C-H: COC(=O)C[CH]C(=O)O + hydrogen atom, [H] | 400
C-C: CO[C]=O + [CH2]CC(=O)O | 396
C-C: [CH2]CC(=O)OC + O=[C]O | 393
C-O: methyl radical, [CH3] + [O]C(=O)CCC(=O)O | 372
C-C: [CH2]C(=O)OC + [CH2]C(=O)O | 350

N#CCC1CCO1

C-C: [C]#N + [CH2]C1CCO1 | 506
C-H: N#CCC1[CH]CO1 + hydrogen atom, [H] | 428
C-H: N#CCC1C[CH]O1 + hydrogen atom, [H] | 403
C-H: N#CC[C]1CCO1 + hydrogen atom, [H] | 398
C-H: N#C[CH]C1CCO1 + hydrogen atom, [H] | 394
C-C: [CH2]C#N + [CH]1CCO1 | 342